**Computed enthalpies of homolysis (gas phase, 298.15 K, some bonds left out, ±1.9 kJ/mol)**

NC(C(=O)O)C(F)F

{"bond": "C-N", "radicals_formed": "[NH2] + O=C(O)[CH]C(F)F", "enthalpy_of_homolysis_kj_per_mol": 355}
{"bond": "C-C", "radicals_formed": "N[CH]C(F)F + O=[C]O", "enthalpy_of_homolysis_kj_per_mol": 353}
{"bond": "C-O", "radicals_formed": "NC([C]=O)C(F)F + [OH]", "enthalpy_of_homolysis_kj_per_mol": 463}
{"bond": "C-C", "radicals_formed": "N[CH]C(=O)O + F[CH]F", "enthalpy_of_homolysis_kj_per_mol": 312}
{"bond": "C-F", "radicals_formed": "NC([CH]F)C(=O)O + [F]", "enthalpy_of_homolysis_kj_per_mol": 507}
{"bond": "N-H", "radicals_formed": "[NH]C(C(=O)O)C(F)F + [H]", "enthalpy_of_homolysis_kj_per_mol": 434}
{"bond": "C-H", "radicals_formed": "N[C](C(=O)O)C(F)F + [H]", "enthalpy_of_homolysis_kj_per_mol": 340}
{"bond": "O-H", "radicals_formed": "NC(C([O])=O)C(F)F + [H]", "enthalpy_of_homolysis_kj_per_mol": 469}
{"bond": "C-H", "radicals_formed": "NC([C](F)F)C(=O)O + [H]", "enthalpy_of_homolysis_kj_per_mol": 436}

NC(C(=O)O)C1CO1

{"bond": "C-N", "radicals_formed": "[NH2] + O=C(O)[CH]C1CO1", "enthalpy_of_homolysis_kj_per_mol": 333}
{"bond": "C-C", "radicals_formed": "N[CH]C1CO1 + O=[C]O", "enthalpy_of_homolysis_kj_per_mol": 342}
{"bond": "C-O", "radicals_formed": "NC([C]=O)C1CO1 + [OH]", "enthalpy_of_homolysis_kj_per_mol": 455}
{"bond": "C-C", "radicals_formed": "N[CH]C(=O)O + [CH]1CO1", "enthalpy_of_homolysis_kj_per_mol": 320}
{"bond": "N-H", "radicals_formed": "[NH]C(C(=O)O)C1CO1 + [H]", "enthalpy_of_homolysis_kj_per_mol": 425}
{"bond": "C-H", "radicals_formed": "N[C](C(=O)O)C1CO1 + [H]", "enthalpy_of_homolysis_kj_per_mol": 321}
{"bond": "O-H", "radicals_formed": "NC(C([O])=O)C1CO1 + [H]", "enthalpy_of_homolysis_kj_per_mol": 459}
{"bond": "C-H", "radicals_formed": "NC([C]1CO1)C(=O)O + [H]", "enthalpy_of_homolysis_kj_per_mol": 436}
{"bond": "C-H", "radicals_formed": "NC(C(=O)O)C1[CH]O1 + [H]", "enthalpy_of_homolysis_kj_per_mol": 440}

NC(C(=O)O)[N+](=O)[O-]

{"bond": "C-N", "radicals_formed": "[NH2] + O=C(O)[CH][N+](=O)[O-]", "enthalpy_of_homolysis_kj_per_mol": 367}
{"bond": "C-C", "radicals_formed": "N[CH][N+](=O)[O-] + O=[C]O", "enthalpy_of_homolysis_kj_per_mol": 301}
{"bond": "C-O", "radicals_formed": "NC([C]=O)[N+](=O)[O-] + [OH]", "enthalpy_of_homolysis_kj_per_mol": 462}
{"bond": "N-H", "radicals_formed": "[NH]C(C(=O)O)[N+](=O)[O-] + [H]", "enthalpy_of_homolysis_kj_per_mol": 442}
{"bond": "C-H", "radicals_formed": "N[C](C(=O)O)[N+](=O)[O-] + [H]", "enthalpy_of_homolysis_kj_per_mol": 315}
{"bond": "O-H", "radicals_formed": "NC(C([O])=O)[N+](=O)[O-] + [H]", "enthalpy_of_homolysis_kj_per_mol": 472}
{"bond": "C-N", "radicals_formed": "N[CH]C(=O)O + O=[N+][O-]", "enthalpy_of_homolysis_kj_per_mol": 167}

NC(C(=O)O)c1ccc(C(F)(F)F)cc1

{"bond": "C-N", "radicals_formed": "[NH2] + O=C(O)[CH]c1ccc(C(F)(F)F)cc1", "enthalpy_of_homolysis_kj_per_mol": 294}
{"bond": "C-C", "radicals_formed": "N[CH]c1ccc(C(F)(F)F)cc1 + O=[C]O", "enthalpy_of_homolysis_kj_per_mol": 297}
{"bond": "C-O", "radicals_formed": "NC([C]=O)c1ccc(C(F)(F)F)cc1 + [OH]", "enthalpy_of_homolysis_kj_per_mol": 457}
{"bond": "C-C", "radicals_formed": "N[CH]C(=O)O + FC(F)(F)c1cc[c]cc1", "enthalpy_of_homolysis_kj_per_mol": 342}
{"bond": "C-C", "radicals_formed": "NC(C(=O)O)c1cc[c]cc1 + F[C](F)F", "enthalpy_of_homolysis_kj_per_mol": 462}
{"bond": "C-F", "radicals_formed": "NC(C(=O)O)c1ccc([C](F)F)cc1 + [F]", "enthalpy_of_homolysis_kj_per_mol": 498}
{"bond": "N-H", "radicals_formed": "[NH]C(C(=O)O)c1ccc(C(F)(F)F)cc1 + [H]", "enthalpy_of_homolysis_kj_per_mol": 426}
{"bond": "C-H", "radicals_formed": "N[C](C(=O)O)c1ccc(C(F)(F)F)cc1 + [H]", "enthalpy_of_homolysis_kj_per_mol": 307}
{"bond": "C-H", "radicals_formed": "NC(C(=O)O)c1[c]cc(C(F)(F)F)cc1 + [H]", "enthalpy_of_homolysis_kj_per_mol": 475}
{"bond": "C-H", "radicals_formed": "NC(C(=O)O)c1c[c]c(C(F)(F)F)cc1 + [H]", "enthalpy_of_homolysis_kj_per_mol": 478}